Geometry (calculated, isolated molecules, Å, at the energy minimum)

CNCC(=O)N[C@]1(C(F)F)CC[C@H]1C(=O)c1cn[nH]n1, C11H15F2N5O2

Rotational constants (GHz): 0.425, 0.315, 0.224

35
C11H15F2N5O2
C -2.871 2.158 -0.454
N -2.155 2.090 0.815
C -0.964 2.923 0.826
C 0.250 2.254 0.199
O 1.249 2.896 -0.088
N 0.134 0.922 0.010
C 1.227 0.126 -0.486
C 2.277 0.004 0.605
F 3.325 -0.753 0.191
F 1.752 -0.621 1.697
C 1.863 0.523 -1.839
C 1.804 -0.957 -2.281
C 0.791 -1.212 -1.155
C 0.830 -2.506 -0.386
O 1.630 -3.387 -0.612
C -0.196 -2.674 0.665
C -0.380 -3.722 1.579
N -1.422 -3.433 2.352
N -1.822 -2.256 1.893
N -1.136 -1.749 0.890
H -3.133 3.183 -0.741
H -3.780 1.566 -0.392
H -2.247 1.738 -1.241
H -2.768 2.377 1.564
H -0.687 3.143 1.858
H -1.093 3.881 0.311
H -0.676 0.455 0.395
H 2.646 0.982 0.909
H 1.179 1.159 -2.396
H 2.836 1.002 -1.788
H 1.459 -1.160 -3.291
H 2.733 -1.488 -2.098
H -0.232 -1.059 -1.504
H 0.182 -4.629 1.700
H -2.606 -1.772 2.293

CNCC(=O)N[C@]1(NC)SC[C@H](C(=O)O)[C@@H]1Cl, C9H16ClN3O3S

Rotational constants (GHz): 0.582, 0.279, 0.247

33
C9H16ClN3O3S
C 0.648 -1.607 -3.471
N 0.682 -0.148 -3.468
C -0.613 0.434 -3.165
C -0.867 0.560 -1.671
O -1.999 0.694 -1.224
N 0.249 0.558 -0.911
C 0.190 0.636 0.536
N -0.542 1.788 1.020
C 0.000 3.077 0.606
S 1.916 0.629 1.151
C 1.576 -0.503 2.534
C 0.061 -0.593 2.631
C -0.392 -1.780 3.441
O 0.329 -2.519 4.056
O -1.732 -1.904 3.421
C -0.482 -0.580 1.209
Cl -0.069 -2.110 0.387
H -0.088 -2.014 -4.174
H 0.393 -1.961 -2.473
H 1.632 -1.994 -3.725
H 1.009 0.190 -4.360
H -1.457 -0.128 -3.578
H -0.662 1.446 -3.570
H 1.109 0.322 -1.385
H -1.481 1.696 0.643
H 0.088 3.181 -0.481
H -0.659 3.857 0.977
H 0.983 3.217 1.049
H 2.015 -0.103 3.443
H 2.008 -1.478 2.325
H -0.338 0.306 3.105
H -1.944 -2.678 3.959
H -1.563 -0.489 1.164

CNCC(=O)N[C@]1(NC)SC[C@@H](C(=O)O)[C@H]1Cl, C9H16ClN3O3S

Rotational constants (GHz): 0.528, 0.264, 0.235

33
C9H16ClN3O3S
C 4.265 -1.006 0.443
N 2.868 -1.155 0.057
C 2.007 -1.439 1.193
C 0.526 -1.249 0.897
O -0.326 -1.727 1.622
N 0.287 -0.466 -0.191
C -1.024 -0.178 -0.748
N -1.624 -1.373 -1.235
C -0.917 -2.015 -2.331
S -0.756 1.146 -2.050
C -1.260 2.515 -0.961
C -1.331 1.933 0.444
C -2.120 2.807 1.386
O -2.556 3.895 1.123
O -2.255 2.228 2.593
C -1.876 0.516 0.328
Cl -3.601 0.580 -0.144
H 4.658 -1.864 1.000
H 4.873 -0.862 -0.447
H 4.367 -0.121 1.069
H 2.791 -1.911 -0.612
H 2.119 -2.446 1.609
H 2.255 -0.737 1.992
H 1.105 -0.125 -0.674
H -2.584 -1.184 -1.487
H 0.057 -2.357 -1.988
H -0.771 -1.357 -3.196
H -1.486 -2.884 -2.647
H -2.234 2.886 -1.268
H -0.537 3.323 -1.027
H -0.325 1.840 0.862
H -2.769 2.839 3.136
H -1.827 -0.050 1.252

CNCC(=O)N[C@]1(NC)SC[C@@H](C(=O)O)[C@@H]1Cl, C9H16ClN3O3S

Rotational constants (GHz): 0.484, 0.324, 0.268

33
C9H16ClN3O3S
C 1.265 -2.463 -1.808
N 1.775 -1.161 -2.227
C 0.780 -0.392 -2.955
C -0.195 0.334 -2.032
O -1.281 0.707 -2.441
N 0.308 0.540 -0.788
C -0.390 1.136 0.347
N -1.322 2.168 -0.010
C -0.714 3.312 -0.682
S 0.908 1.781 1.491
C 0.720 0.444 2.715
C -0.040 -0.668 1.995
C -0.601 -1.690 2.951
O -0.226 -2.828 3.035
O -1.570 -1.173 3.731
C -1.104 0.075 1.206
Cl -2.099 -1.035 0.238
H 0.916 -3.074 -2.648
H 0.423 -2.318 -1.131
H 2.041 -3.006 -1.274
H 2.599 -1.281 -2.796
H 0.167 -0.993 -3.634
H 1.279 0.375 -3.548
H 1.235 0.162 -0.651
H -1.984 1.744 -0.653
H -0.063 3.837 0.016
H -1.509 3.991 -0.979
H -0.139 3.041 -1.572
H 0.151 0.804 3.569
H 1.705 0.124 3.042
H 0.620 -1.203 1.314
H -1.873 -1.889 4.303
H -1.781 0.598 1.876

CNCC(=O)N[C@H]1CCCC[C@@H](Sc2cc[nH]c2OC)C1, C15H25N3O2S

Rotational constants (GHz): 0.474, 0.156, 0.147

46
C15H25N3O2S
C 4.238 0.221 3.530
N 3.544 -0.958 3.027
C 2.240 -1.138 3.646
C 1.147 -0.311 2.983
O 0.087 -0.087 3.549
N 1.436 0.111 1.738
C 0.481 0.855 0.933
C 1.252 1.519 -0.201
C 0.471 2.548 -1.010
C -0.854 2.066 -1.597
C -1.958 1.909 -0.547
C -1.983 0.582 0.226
S -3.176 -0.623 -0.466
C -2.633 -0.778 -2.121
C -3.119 -0.008 -3.230
C -2.406 -0.360 -4.340
N -1.505 -1.332 -3.961
C -1.641 -1.596 -2.633
O -0.801 -2.511 -2.111
C -1.362 -3.388 -1.132
C -0.626 -0.084 0.431
H 5.217 0.296 3.063
H 3.668 1.112 3.266
H 4.363 0.213 4.619
H 4.110 -1.778 3.184
H 1.938 -2.181 3.549
H 2.222 -0.887 4.712
H 2.336 -0.158 1.371
H 0.038 1.612 1.588
H 2.135 2.006 0.220
H 1.611 0.729 -0.869
H 0.273 3.421 -0.381
H 1.117 2.893 -1.820
H -1.188 2.806 -2.326
H -0.714 1.137 -2.153
H -1.849 2.723 0.176
H -2.934 2.046 -1.012
H -2.418 0.767 1.212
H -3.904 0.727 -3.178
H -2.458 -0.018 -5.357
H -0.870 -1.828 -4.558
H -1.513 -2.873 -0.188
H -0.644 -4.194 -1.016
H -2.315 -3.781 -1.483
H -0.761 -0.875 1.168
H -0.293 -0.554 -0.498

CNCC(=O)c1c(C)sc(/C=N/c2ccc3cn[nH]c3c2)c1Br, C16H15BrN4OS

Rotational constants (GHz): 0.498, 0.076, 0.069

38
C16H15BrN4OS
C -4.159 -0.032 -4.931
N -3.115 -1.030 -5.127
C -2.125 -1.007 -4.077
C -2.645 -1.514 -2.731
O -3.648 -2.201 -2.699
C -1.977 -1.130 -1.459
C -2.709 -1.037 -0.288
C -4.161 -1.311 -0.063
S -1.756 -0.510 1.028
C -0.332 -0.423 0.068
C 0.934 -0.043 0.655
N 1.003 0.256 1.897
C 2.261 0.578 2.444
C 3.452 -0.073 2.025
C 4.672 0.245 2.577
C 4.722 1.239 3.568
C 5.733 1.843 4.366
N 5.225 2.745 5.183
N 3.892 2.751 4.944
C 3.531 1.862 3.981
C 2.283 1.533 3.444
C -0.612 -0.770 -1.229
Br 0.756 -0.841 -2.521
H -4.685 -0.121 -3.974
H -4.890 -0.117 -5.732
H -3.714 0.962 -4.989
H -3.541 -1.948 -5.141
H -1.735 0.007 -3.965
H -1.277 -1.634 -4.357
H -4.481 -0.899 0.892
H -4.350 -2.383 -0.069
H -4.762 -0.879 -0.860
H 1.794 -0.016 -0.015
H 3.385 -0.858 1.284
H 5.568 -0.271 2.261
H 6.793 1.656 4.373
H 3.309 3.376 5.467
H 1.361 1.993 3.769